Calculated enthalpies of homolysis (isolated molecules, 298.15 K, ±0.02 eV)

**FC(F)C1COC1**

| bond | radicals formed | enthalpy of homolysis (eV) |
| --- | --- | --- |
| C-F | fluorine atom, [F] + F[CH]C1COC1 | 5.215 |
| C-H | FC(F)[C]1COC1 + hydrogen atom, [H] | 4.474 |
| C-H | F[C](F)C1COC1 + hydrogen atom, [H] | 4.404 |
| C-C | F[CH]F + [CH]1COC1 | 4.209 |
| C-H | FC(F)C1[CH]OC1 + hydrogen atom, [H] | 4.153 |

**CC(=O)NCPc1ccc(F)cc1**

| bond | radicals formed | enthalpy of homolysis (eV) |
| --- | --- | --- |
| C-F | CC(=O)NCPc1cc[c]cc1 + fluorine atom, [F] | 5.485 |
| C-H | CC(=O)NCPc1c[c]c(F)cc1 + hydrogen atom, [H] | 4.985 |
| C-H | CC(=O)NCPc1[c]cc(F)cc1 + hydrogen atom, [H] | 4.872 |
| N-H | CC(=O)[N]CPc1ccc(F)cc1 + hydrogen atom, [H] | 4.466 |
| C-H | [CH2]C(=O)NCPc1ccc(F)cc1 + hydrogen atom, [H] | 4.257 |
| C-N | acetyl radical, C[C]=O + [NH]CPc1ccc(F)cc1 | 4.073 |
| C-N | CC([NH])=O + [CH2]Pc1ccc(F)cc1 | 3.951 |
| C-H | CC(=O)N[CH]Pc1ccc(F)cc1 + hydrogen atom, [H] | 3.894 |
| C-C | methyl radical, [CH3] + O=[C]NCPc1ccc(F)cc1 | 3.857 |
| C-P | CC(=O)NC[PH] + Fc1cc[c]cc1 | 3.800 |
| P-H | CC(=O)NC[P]c1ccc(F)cc1 + hydrogen atom, [H] | 3.462 |
| C-P | [CH2]NC(C)=O + Fc1ccc([PH])cc1 | 2.668 |